Relaxed molecules, calculated positions (Å). Atoms in the order of the SMILES, hydrogens last

C1: at (-1.370, 1.488, -0.876)
N2: at (-0.535, 0.399, -0.410)
C3: at (0.213, 0.507, 0.705)
S4: at (0.296, 1.866, 1.649)
N5: at (0.940, -0.617, 1.011)
C6: at (1.171, -1.681, 0.122)
F7: at (0.038, -2.498, -0.011)
H8: at (-2.146, 1.730, -0.151)
H9: at (-1.822, 1.185, -1.817)
H10: at (-0.764, 2.376, -1.031)
H11: at (-0.770, -0.529, -0.721)
H12: at (1.386, -0.601, 1.909)
H13: at (1.974, -2.304, 0.503)
H14: at (1.390, -1.322, -0.881)

Bonds of each atom but hydrogen, with their lengths:
C1: N2 1.449, H8 1.089, H9 1.087, H10 1.086
N2: C1 1.449, C3 1.347, H11 1.007
C3: N2 1.347, S4 1.657, N5 1.373
S4: C3 1.657
N5: C3 1.373, C6 1.406, H12 1.003
C6: N5 1.406, F7 1.403, H13 1.085, H14 1.088
F7: C6 1.403

Double bond: C3=S4

SMILES: CNC(=S)NCF

C1: at (0.762, 3.197, 0.889)
O2: at (0.474, 2.301, -0.196)
C3: at (0.742, 1.020, 0.064)
O4: at (1.183, 0.616, 1.110)
C5: at (0.457, 0.145, -1.131)
C6: at (0.092, -1.253, -0.692)
N7: at (0.260, -2.142, -1.893)
O8: at (-0.742, -2.704, -2.234)
O9: at (-1.226, -1.233, -0.200)
C10: at (-1.500, -2.093, 0.805)
F11: at (-2.804, -2.104, 0.987)
F12: at (-1.088, -3.334, 0.540)
F13: at (-0.913, -1.727, 1.943)
H14: at (1.815, 3.142, 1.149)
H15: at (0.163, 2.934, 1.756)
H16: at (0.503, 4.184, 0.525)
H17: at (1.362, 0.102, -1.740)
H18: at (-0.340, 0.569, -1.737)
H19: at (0.800, -1.621, 0.052)

Bonds of each atom but hydrogen, with their lengths:
C1: O2 1.436, H14 1.086, H15 1.086, H16 1.083
O2: C1 1.436, C3 1.334
C3: O2 1.334, O4 1.205, C5 1.508
O4: C3 1.205
C5: C3 1.508, C6 1.510, H17 1.092, H18 1.087
C6: C5 1.510, N7 1.504, O9 1.407, H19 1.091
N7: C6 1.504, O8 1.198
O8: N7 1.198
O9: C6 1.407, C10 1.351
C10: O9 1.351, F11 1.317, F12 1.334, F13 1.332
F11: C10 1.317
F12: C10 1.334
F13: C10 1.332

Double bonds: C3=O4, N7=O8

C6 [C@H]: H19, N7, O9 anticlockwise seen from C5

SMILES: COC(=O)C[C@H](N=O)OC(F)(F)F